# Vibrations of CS[C@@H]1C[N@@]1S(C)(=O)=O, C4H9NO2S2, computed (gas phase, harmonic)

Harmonic vibrations (cm^-1): 42, 78, 91, 145, 168, 203, 248, 272, 321, 343, 392, 461, 524, 535, 690, 720, 745, 808, 848, 958, 978, 982, 986, 989, 1037, 1111, 1144, 1170, 1192, 1261, 1344, 1360, 1366, 1383, 1461, 1465, 1474, 1488, 1489, 3052, 3069, 3138, 3146, 3149, 3156, 3173, 3187, 3243
Zero-point energy: 362 kJ/mol
Entropy at 298.15 K (vibrations below 60 cm^-1 counted as 60): 424.6 J/(mol K)
Rotational constants (GHz): 2.377, 0.782, 0.689